# Calculated geometry (isolated molecules, Å, at the energy minimum)

## CC(=O)c1cncc(CN)c1, C8H10N2O

Rotational constants (GHz): 2.358, 0.658, 0.530

21
CC(=O)c1cncc(CN)c1 C8H10N2O
C -1.794 3.128 -0.678
C -0.808 2.078 -1.119
O -0.195 2.190 -2.162
C -0.598 0.883 -0.250
C -1.262 0.705 0.958
N -1.085 -0.357 1.753
C -0.219 -1.282 1.345
C 0.499 -1.214 0.145
C 1.441 -2.322 -0.243
N 2.347 -2.633 0.861
C 0.301 -0.105 -0.656
H -2.790 2.697 -0.584
H -1.517 3.531 0.297
H -1.807 3.924 -1.414
H -1.972 1.440 1.314
H -0.074 -2.131 2.001
H 1.946 -2.038 -1.173
H 0.865 -3.224 -0.456
H 2.973 -1.856 1.028
H 2.921 -3.432 0.629
H 0.825 0.018 -1.595

## CC(C)(C)c1ccccc1Cc1[nH]ncc1N, C14H19N3

Rotational constants (GHz): 0.686, 0.373, 0.292

36
CC(C)(C)c1ccccc1Cc1[nH]ncc1N C14H19N3
C 2.717 1.722 -0.051
C 1.313 1.231 0.317
C 1.509 -0.037 1.161
C 0.667 2.344 1.155
C 0.458 0.966 -0.931
C 0.956 1.316 -2.193
C 0.226 1.156 -3.365
C -1.057 0.640 -3.310
C -1.575 0.284 -2.073
C -0.847 0.425 -0.887
C -1.542 -0.104 0.349
C -1.321 -1.571 0.538
N -0.984 -2.426 -0.456
N -0.794 -3.689 -0.040
C -1.045 -3.642 1.266
C -1.378 -2.338 1.685
N -1.638 -1.831 2.982
H 3.278 1.885 0.869
H 3.260 0.989 -0.648
H 2.694 2.668 -0.592
H 0.602 -0.384 1.645
H 1.896 -0.852 0.547
H 2.238 0.168 1.947
H 0.606 3.264 0.573
H -0.337 2.093 1.488
H 1.275 2.539 2.040
H 1.948 1.730 -2.276
H 0.664 1.444 -4.311
H -1.649 0.519 -4.206
H -2.579 -0.118 -2.011
H -2.612 0.093 0.243
H -1.233 0.389 1.266
H -0.824 -2.190 -1.419
H -0.965 -4.538 1.860
H -1.301 -2.461 3.694
H -2.624 -1.683 3.142